Calculated forces (±0.009 eV/Å), one bond to hydrogen stretched or pressed. Atoms in the order of the SMILES, hydrogens last

molecule                             bond     relaxed length (Å)  length (Å)  force on H, away from its neighbour (eV/Å)  energy above the relaxed shape (eV)
C=CC/C(CC(=O)O)=N\C                  C10–H19  1.09                1.19        -2.61                                       0.16
COc1ccc(/C=C/C=N\C(C)C)cc1           C13–H29  1.08                0.99        3.68                                        0.15
O=C1OC[C@@H](Cl)[C@@H]1c1ccc(Cl)cc1  C4–H15   1.08                1.30        -4.05                                       0.54
O=C/C=C(\O)CC(=O)O                   C6–H14   1.09                1.00        3.79                                        0.15
CCc1ccno1                            C1–H8    1.09                1.30        -3.97                                       0.53
COC[C@@H](C=O)CCC(=O)O               C7–H20   1.09                0.96        6.38                                        0.37